**Electron affinities of radicals, calculated (isolated molecules, 298.15 K, from a machine-learned potential, ±0.02 eV)**

{"radical": "NC[CH]C(=O)C[N+](=O)[O-]", "anion": "NC[CH-]C(=O)C[N+](=O)[O-]", "electron_affinity_ev": 2.620}